Reaction enthalpies from bond strengths, computed (gas phase, 298.15 K, bond dissociation enthalpies in kJ/mol, ±2 kJ/mol)

O=C(O)CCNC(=O)C[N+](=O)[O-] + [H][H] -> CCNC(=O)C[N+](=O)[O-] + O=CO: ΔH -7.3 kJ/mol
  broken: C-C in O=C(O)CCNC(=O)C[N+](=O)[O-] 398.4, H-H in [H][H] 435.4
  formed: C-H in CCNC(=O)C[N+](=O)[O-] 429.5, C-H in O=CO 411.6